Conformers of CCO[C@H]1N[C@@H](C(=O)Nc2ccccc2)CC[C@@H]1C(N)=O, computed (gas phase, atoms numbered as in the SMILES, hydrogens last, machine-learned potential, ±0.004 eV)

conformer,shape,energy above the lowest (eV)
1,C1-C2-O3-C4 -178°; C2-O3-C4-N5 75°; N5-C6-C7-O8 157°; C6-C7-N9-C10 -178°; C7-N9-C10-C11 177°; O3 on C4 equatorial; C7 on C6 equatorial; C19 on C18 equatorial; hydrogen bond N9-H···N5 2.12 Å,0.000
2,C1-C2-O3-C4 166°; C2-O3-C4-N5 72°; N5-C6-C7-O8 -157°; C6-C7-N9-C10 175°; C7-N9-C10-C11 -177°; O3 on C4 equatorial; C7 on C6 equatorial; C19 on C18 equatorial; hydrogen bond N9-H···N5 2.13 Å,0.071
3,C1-C2-O3-C4 -179°; C2-O3-C4-N5 102°; N5-C6-C7-O8 -158°; C6-C7-N9-C10 177°; C7-N9-C10-C11 1°; O3 on C4 equatorial; C7 on C6 equatorial; C19 on C18 equatorial; hydrogen bond N9-H···N5 2.12 Å,0.081
4,C1-C2-O3-C4 -172°; C2-O3-C4-N5 161°; N5-C6-C7-O8 -140°; C6-C7-N9-C10 177°; C7-N9-C10-C11 -170°; hydrogen bond N9-H···O3 1.95 Å,0.149
5,C1-C2-O3-C4 -176°; C2-O3-C4-N5 71°; N5-C6-C7-O8 150°; C6-C7-N9-C10 -176°; C7-N9-C10-C11 -5°; hydrogen bond N20-H···O3 2.21 Å,0.213